Computed geometry (isolated molecules, Å, at the energy minimum):

O=C(Nc1nnc2c(n1)SCC2)[C@H]1O[C@@H](O)[C@H]1Cl, C9H9ClN4O3S:

Rotational constants (GHz): 0.964, 0.172, 0.164

27
O=C(Nc1nnc2c(n1)SCC2)[C@H]1O[C@@H](O)[C@H]1Cl C9H9ClN4O3S
O 0.7274 -2.1125 -2.8896
C 0.7758 -1.5496 -1.8159
N -0.3503 -1.5235 -1.0196
C -0.6557 -0.7705 0.0990
N 0.2639 0.0263 0.6138
N -0.0544 0.7301 1.7202
C -1.2657 0.6154 2.1972
C -2.2230 -0.2210 1.5720
N -1.9293 -0.9449 0.5230
S -3.7753 -0.1855 2.3487
C -3.2906 1.2806 3.3342
C -1.7629 1.2746 3.4445
C 2.0400 -0.8520 -1.3380
O 3.1787 -1.2710 -2.0944
C 3.1508 -0.0991 -2.9301
O 2.7001 -0.3554 -4.1956
C 2.1752 0.5640 -1.9189
Cl 0.7459 1.3633 -2.5641
H -1.1430 -1.9993 -1.4252
H -3.7830 1.2166 4.2995
H -3.6466 2.1641 2.8092
H -1.4503 0.6805 4.3053
H -1.3613 2.2784 3.5604
H 2.1855 -0.9505 -0.2694
H 4.1299 0.3646 -3.0161
H 1.9525 -0.9667 -4.1182
H 2.6657 1.2434 -1.2319

O=C(Nc1nnc2c(n1)SCC2)[C@H]1O[C@@H](O)[C@@H]1Cl, C9H9ClN4O3S:

Rotational constants (GHz): 0.646, 0.237, 0.180

27
O=C(Nc1nnc2c(n1)SCC2)[C@H]1O[C@@H](O)[C@@H]1Cl C9H9ClN4O3S
O -1.6809 0.4392 -3.2759
C -1.1750 0.0365 -2.2477
N -1.9205 0.0114 -1.0901
C -1.5058 -0.1035 0.2245
N -2.4933 -0.2053 1.1054
N -2.1650 -0.2583 2.4072
C -0.8936 -0.2511 2.7292
C 0.1110 -0.1733 1.7397
N -0.1850 -0.0659 0.4654
S 1.7224 -0.1875 2.3796
C 1.0968 -0.6910 4.0279
C -0.3641 -0.2393 4.1283
C 0.2748 -0.4412 -2.2249
O 0.6900 -0.8088 -3.5420
C 1.4265 0.4131 -3.7194
O 0.8149 1.2655 -4.6071
C 1.2535 0.7429 -2.2172
Cl 2.7090 0.4702 -1.2583
H -2.8973 0.2347 -1.2123
H 1.1837 -1.7730 4.0954
H 1.7302 -0.2358 4.7828
H -0.4178 0.7792 4.5173
H -0.9416 -0.8839 4.7865
H 0.4581 -1.2214 -1.4960
H 2.4473 0.2423 -4.0509
H -0.1395 1.1773 -4.4630
H 0.8611 1.7269 -1.9843

O=C(Nc1nnc2cnncc2n1)N[C@]1(O)CC[C@@H](Cl)NC1, C11H13ClN8O2:

Rotational constants (GHz): 0.563, 0.109, 0.094

35
O=C(Nc1nnc2cnncc2n1)N[C@]1(O)CC[C@@H](Cl)NC1 C11H13ClN8O2
O 0.3232 -2.8585 -1.1761
C -0.1053 -1.7180 -1.0919
N -1.0084 -1.2781 -2.0747
C -1.6993 -0.1144 -2.1997
N -2.5255 -0.1380 -3.3188
N -3.2579 0.8831 -3.5741
C -3.1883 1.9537 -2.7252
C -3.9751 3.1062 -2.9470
N -3.9433 4.1547 -2.1634
N -3.1142 4.1517 -1.0766
C -2.3601 3.1132 -0.8190
C -2.3470 1.9448 -1.6233
N -1.5681 0.8743 -1.3437
N 0.2181 -0.8433 -0.1262
C 1.0792 -1.2507 0.9820
O 0.6323 -2.4570 1.5479
C 0.9931 -0.1875 2.0647
C 1.9760 -0.4858 3.1938
C 3.3704 -0.6565 2.6133
Cl 4.5166 -1.0628 3.9197
N 3.4592 -1.6699 1.5861
C 2.5319 -1.3846 0.5011
H -1.2058 -1.9748 -2.7767
H -4.6438 3.1474 -3.7968
H -1.7280 3.1767 0.0573
H -0.2711 0.0410 -0.1055
H 0.6047 -3.1003 0.8260
H -0.0291 -0.1506 2.4423
H 1.2268 0.7812 1.6138
H 1.6908 -1.4067 3.7021
H 1.9708 0.3214 3.9253
H 3.7206 0.2841 2.1851
H 3.2299 -2.5690 1.9962
H 2.5971 -2.1785 -0.2407
H 2.8297 -0.4486 0.0224

O=C(Nc1nnc2ncccc2n1)OC(=O)[C@H]1CCCS1, C12H11N5O3S:

Rotational constants (GHz): 1.045, 0.100, 0.097

32
O=C(Nc1nnc2ncccc2n1)OC(=O)[C@H]1CCCS1 C12H11N5O3S
O 0.7749 0.2859 -0.5032
C -0.2669 0.0838 0.0268
N -0.5239 -0.1246 1.3598
C 0.3961 -0.2243 2.3849
N -0.2381 -0.4844 3.5800
N 0.4725 -0.6120 4.6466
C 1.8289 -0.4844 4.5458
N 2.5225 -0.6341 5.7007
C 3.8256 -0.5173 5.6143
C 4.5285 -0.2478 4.4096
C 3.8315 -0.0946 3.2447
C 2.4247 -0.2172 3.3020
N 1.6749 -0.0816 2.1819
O -1.4825 -0.0521 -0.6327
C -1.6939 0.7077 -1.7693
O -1.1597 1.7540 -1.9674
C -2.7143 0.0297 -2.6447
C -3.1465 0.9049 -3.8134
C -2.0816 0.7493 -4.8916
C -1.8576 -0.7477 -5.0540
S -1.9303 -1.4581 -3.3750
H -1.4810 -0.2723 1.6331
H 4.3796 -0.6391 6.5364
H 5.6054 -0.1684 4.4319
H 4.3021 0.1112 2.2942
H -3.5465 -0.2946 -2.0227
H -3.2609 1.9396 -3.4950
H -4.1067 0.5427 -4.1820
H -1.1612 1.2303 -4.5631
H -2.3892 1.2023 -5.8335
H -0.8881 -0.9835 -5.4850
H -2.6385 -1.2031 -5.6602

O=C(Nc1nnc[nH]1)[C@H]1CCC[C@H](S(=O)(=O)Cc2nnno2)C1, C11H15N7O4S:

Rotational constants (GHz): 0.578, 0.098, 0.094

38
O=C(Nc1nnc[nH]1)[C@H]1CCC[C@H](S(=O)(=O)Cc2nnno2)C1 C11H15N7O4S
O 1.3224 -0.1922 2.7454
C 0.2073 -0.3771 2.2800
N -0.7336 -1.1285 2.9191
C -0.5536 -1.7314 4.1532
N -1.4714 -2.4261 4.7647
N -0.9058 -2.8476 5.9583
C 0.3122 -2.3845 5.9951
N 0.5920 -1.6645 4.8685
C -0.2318 0.2373 0.9713
C -0.3416 1.7566 1.1418
C -0.7481 2.4211 -0.1676
C 0.2242 2.0780 -1.2930
C 0.4897 0.5786 -1.4466
S -0.8428 -0.3079 -2.2511
O -0.4942 -1.6969 -2.2941
O -2.1146 0.0999 -1.7276
C -0.8142 0.2823 -3.9550
C 0.3817 -0.1857 -4.6857
N 1.5735 0.3235 -4.6267
N 2.3178 -0.4851 -5.4585
N 1.6310 -1.3913 -5.9703
O 0.3017 -1.2384 -5.4790
C 0.7978 -0.0994 -0.1088
H -1.6369 -1.2714 2.5001
H 1.0162 -2.5357 6.7925
H 1.4179 -1.1725 4.5658
H -1.2088 -0.1604 0.6865
H -1.0653 1.9929 1.9231
H 0.6299 2.1305 1.4745
H -1.7545 2.1054 -0.4394
H -0.7692 3.5035 -0.0392
H -0.1126 2.5124 -2.2354
H 1.1950 2.5329 -1.0810
H 1.3296 0.4181 -2.1260
H -1.7260 -0.1301 -4.3823
H -0.8663 1.3674 -3.9491
H 0.8807 -1.1767 -0.2497
H 1.7709 0.2631 0.2263

O=C(Nc1nnc[nH]1)[C@H]1CCCCS1, C8H12N4OS:

Rotational constants (GHz): 1.876, 0.290, 0.258

26
O=C(Nc1nnc[nH]1)[C@H]1CCCCS1 C8H12N4OS
O 1.0386 1.3584 1.0622
C 0.0658 0.7960 0.5880
N -1.1972 0.9830 1.0641
C -1.5186 1.8132 2.1233
N -2.7311 1.9891 2.5700
N -2.6288 2.8850 3.6237
C -1.3690 3.1946 3.7487
N -0.6136 2.5410 2.8171
C 0.1661 -0.1295 -0.6133
C 1.6086 -0.4704 -0.9483
C 1.7119 -1.2874 -2.2325
C 0.9567 -2.6106 -2.1708
C -0.5281 -2.4152 -1.9077
S -0.8356 -1.6184 -0.3142
H -1.9630 0.4604 0.6668
H -0.9580 3.8687 4.4777
H 0.3764 2.5395 2.6293
H -0.2896 0.4008 -1.4573
H 2.0433 -1.0182 -0.1109
H 2.1683 0.4596 -1.0487
H 2.7629 -1.4782 -2.4499
H 1.3238 -0.6929 -3.0656
H 1.0774 -3.1448 -3.1156
H 1.3762 -3.2398 -1.3835
H -0.9898 -1.8163 -2.6950
H -1.0536 -3.3676 -1.8576